Enthalpies of homolysis of NC(=O)C1CCN(C2CC2)C1, calculated (gas phase, 298.15 K, ±2 kJ/mol)

bond  radicals formed                                enthalpy of homolysis (kJ/mol)
N-H   [NH]C(=O)C1CCN(C2CC2)C1 + [H] (hydrogen atom)  475.6
C-H   NC(=O)C1CCN(C2[CH]C2)C1 + [H] (hydrogen atom)  459.8
C-H   NC(=O)C1CCN([C]2CC2)C1 + [H] (hydrogen atom)   422.5
C-N   [NH2] (amino radical) + O=[C]C1CCN(C2CC2)C1    420.2
C-H   NC(=O)C1[CH]CN(C2CC2)C1 + [H] (hydrogen atom)  408.2
C-H   NC(=O)[C]1CCN(C2CC2)C1 + [H] (hydrogen atom)   387.6
C-H   NC(=O)C1[CH]N(C2CC2)CC1 + [H] (hydrogen atom)  387.3
C-H   NC(=O)C1C[CH]N(C2CC2)C1 + [H] (hydrogen atom)  386.0
C-N   NC(=O)C1CC[N]C1 + [CH]1CC1                     378.7
C-C   N[C]=O + [CH]1CCN(C2CC2)C1                     364.1